Conformers, computed (gas phase, atoms numbered as in the SMILES, hydrogens last, ±0.4 kJ/mol):

**C=C[C@@H]1CCC(=O)N1**

conformer: shape | energy above the lowest (kJ/mol)
- 1: C1-C2-C3-C4 -121° | 0.00
- 2: C1-C2-C3-C4 107° | 0.60
- 3: C1-C2-C3-C4 -125° | 2.97
- 4: C1-C2-C3-C4 107° | 3.04
- 5: C1-C2-C3-C4 -8° | 10.00

**CC(=O)C[C@@H]1CCC(=O)N1**

- 1: C1-C2-C4-C5 173°; C2-C4-C5-C6 179° | 0.00
- 2: C1-C2-C4-C5 -175°; C2-C4-C5-C6 175° | 1.56
- 3: C1-C2-C4-C5 176°; C2-C4-C5-C6 -73° | 7.84

**CC(C)[C@@H]1CCC(=O)N1**

- 1: C1-C2-C4-C5 176° | 0.00
- 2: C1-C2-C4-C5 55° | 2.24
- 3: C1-C2-C4-C5 -73° | 2.73
- 4: C1-C2-C4-C5 -66° | 3.73

**CP(C)[C@@H]1CCC(=O)N1**

- 1: C1-P2-C4-C5 172° | 0.00
- 2: C1-P2-C4-C5 -71° | 1.32
- 3: C1-P2-C4-C5 46° | 3.33

**CS(=O)(=O)[C@@H]1CCC(=O)N1**

- 1: C1-S2-C5-C6 56° | 0.00
- 2: C1-S2-C5-C6 171° | 2.71
- 3: C1-S2-C5-C6 -76° | 3.32
- 4: C1-S2-C5-C6 59° | 4.81
- 5: C1-S2-C5-C6 -74° | 9.88

**C[S@@](=O)[C@H]1CCC(=O)N1**

- 1: C1-S2-C4-C5 82° | 0.00
- 2: C1-S2-C4-C5 -169° | 0.85
- 3: C1-S2-C4-C5 73° | 2.09
- 4: C1-S2-C4-C5 -55° | 3.00